Geometry and vibrations, computed (gas phase, Å, at the energy minimum)

FC(F)(F)c1ccc([C@@H]2CCC=C[C@@H]2Br)cc1, C13H12BrF3

29
FC(F)(F)c1ccc([C@@H]2CCC=C[C@@H]2Br)cc1
F 3.343 3.551 -2.209
C 2.776 2.497 -2.807
F 2.075 2.957 -3.849
F 3.776 1.756 -3.312
C 1.925 1.705 -1.862
C 2.255 1.653 -0.512
C 1.493 0.874 0.347
C 0.400 0.143 -0.120
C -0.409 -0.671 0.857
C -1.137 -1.872 0.262
C -1.655 -2.766 1.382
C -2.330 -1.974 2.462
C -2.232 -0.647 2.580
C -1.390 0.178 1.668
Br -2.594 1.224 0.498
C 0.085 0.206 -1.476
C 0.842 0.981 -2.345
H 3.098 2.215 -0.138
H 1.752 0.832 1.397
H 0.293 -1.054 1.610
H -1.976 -1.522 -0.342
H -0.467 -2.428 -0.394
H -0.829 -3.337 1.819
H -2.353 -3.504 0.986
H -2.930 -2.518 3.181
H -2.771 -0.123 3.357
H -0.863 0.957 2.212
H -0.762 -0.342 -1.861
H 0.585 1.030 -3.393

Harmonic vibrations (cm^-1): 12, 31, 44, 71, 106, 110, 168, 191, 209, 247, 254, 324, 395, 405, 408, 410, 434, 467, 522, 549, 585, 607, 609, 644, 669, 729, 747, 758, 786, 836, 853, 863, 882, 924, 971, 986, 989, 990, 997, 1038, 1050, 1079, 1092, 1111, 1134, 1164, 1174, 1200, 1202, 1209, 1213, 1248, 1265, 1310, 1322, 1342, 1351, 1352, 1360, 1380, 1406, 1426, 1451, 1482, 1501, 1561, 1629, 1669, 1694, 2992, 3015, 3045, 3072, 3098, 3108, 3166, 3170, 3189, 3200, 3210, 3214
Zero-point energy: 584 kJ/mol
Entropy at 298.15 K (vibrations below 60 cm^-1 counted as 60): 520.8 J/(mol K)
Rotational constants (GHz): 0.797, 0.171, 0.157

FC(F)[C@@H]1C=CCC[C@@H]1F, C7H9F3

19
FC(F)[C@@H]1C=CCC[C@@H]1F
F -2.001 -0.739 2.300
C -0.943 -1.291 1.647
F -1.247 -2.601 1.443
C -0.752 -0.599 0.315
C 0.350 -1.248 -0.479
C 1.263 -0.553 -1.159
C 1.287 0.944 -1.217
C -0.034 1.550 -0.753
C -0.509 0.888 0.519
F 0.486 1.047 1.492
H -0.076 -1.238 2.300
H -1.706 -0.714 -0.210
H 0.375 -2.329 -0.485
H 2.036 -1.088 -1.695
H 1.506 1.270 -2.234
H 2.104 1.314 -0.593
H 0.066 2.622 -0.591
H -0.802 1.400 -1.514
H -1.403 1.366 0.916

Harmonic vibrations (cm^-1): 75, 92, 160, 182, 231, 310, 352, 370, 482, 495, 559, 602, 645, 687, 790, 852, 893, 948, 980, 989, 1004, 1052, 1090, 1105, 1113, 1127, 1167, 1199, 1223, 1263, 1290, 1336, 1364, 1377, 1390, 1399, 1402, 1433, 1442, 1480, 1491, 1706, 3028, 3043, 3048, 3083, 3098, 3107, 3132, 3166, 3191
Zero-point energy: 401 kJ/mol
Entropy at 298.15 K (vibrations below 60 cm^-1 counted as 60): 389.6 J/(mol K)
Rotational constants (GHz): 2.319, 1.005, 0.800

FC(F)[C@@H]1C=CCC[C@H]1F, C7H9F3

19
FC(F)[C@@H]1C=CCC[C@H]1F
F -2.392 -0.564 1.171
C -1.210 -0.969 1.711
F -1.171 -0.486 2.982
C -0.048 -0.421 0.914
C -0.083 1.082 0.844
C 0.220 1.763 -0.262
C 0.639 1.113 -1.548
C 1.014 -0.352 -1.342
C -0.023 -1.024 -0.477
F 0.267 -2.384 -0.363
H -1.219 -2.056 1.760
H 0.855 -0.752 1.437
H -0.375 1.607 1.743
H 0.159 2.844 -0.245
H -0.175 1.195 -2.274
H 1.482 1.654 -1.979
H 1.087 -0.876 -2.293
H 1.982 -0.425 -0.842
H -1.011 -0.950 -0.936

Harmonic vibrations (cm^-1): 73, 83, 170, 179, 225, 278, 379, 420, 448, 466, 518, 562, 667, 743, 771, 862, 886, 919, 982, 996, 1039, 1072, 1080, 1086, 1124, 1143, 1176, 1208, 1232, 1259, 1293, 1332, 1341, 1377, 1391, 1409, 1412, 1432, 1438, 1488, 1507, 1705, 3029, 3035, 3049, 3067, 3080, 3112, 3119, 3168, 3195
Zero-point energy: 401 kJ/mol
Entropy at 298.15 K (vibrations below 60 cm^-1 counted as 60): 391.5 J/(mol K)
Rotational constants (GHz): 1.913, 1.065, 0.810